## Geometry (computed, gas phase, Å, at the energy minimum)

17
C6H6F4O
C -1.4389 -0.8244 -0.0010
O 0.9170 2.0394 -0.3894
C 0.4338 0.7389 -0.3582
C -1.5544 -1.5002 1.3241
F 2.4828 3.4589 -0.8051
F 3.0566 1.5156 -0.0727
H 1.1603 -0.0376 -0.5444
F -2.6945 -2.2103 1.5687
C -0.8485 0.5261 -0.0984
C -0.6072 -2.0523 0.3208
C 2.1797 2.1782 -0.8317
H -0.9045 -2.9688 -0.1640
H -1.4967 1.3792 0.0568
H -1.1833 -1.0078 2.2104
F 2.3309 1.7266 -2.0779
H -2.2827 -1.0153 -0.6509
H 0.4493 -1.9462 0.5128

Structure: F[C@H]1C[C@@H]1/C=C/OC(F)(F)F

17
C6H6F4O
C -1.4408 -1.9399 0.9839
C 1.4188 0.0789 0.4291
H 0.4619 1.4800 -2.6225
F -1.4303 -2.0658 2.3116
H -1.0150 1.5572 0.0934
C -0.2239 1.8510 -0.5770
O -0.7437 -0.8651 0.5691
H 1.9285 1.8330 -0.7219
F -2.6872 -1.7938 0.5825
C 0.6046 -0.8491 0.9186
F -0.1980 3.2020 -0.7842
F -0.9591 -3.0771 0.4813
H 2.4397 0.0149 0.7778
H -0.3409 0.0384 -1.8212
H 0.9164 -1.6144 1.6111
C 1.1043 1.1653 -0.5199
C 0.1646 0.9844 -1.7117

Structure: F[C@H]1C[C@@H]1/C=C\OC(F)(F)F